## Electron affinities of radicals, computed (gas phase, 298.15 K, ±2 kJ/mol)

radical	anion	electron affinity (kJ/mol)
[S]c1ccc2cc[nH]c2c1	[S-]c1ccc2cc[nH]c2c1	208.4
Sc1ccc2c(c1)[N]C=C2	Sc1ccc2cc[n-]c2c1	251.1